Bond dissociation enthalpy by substituent (calculated, isolated molecules, 298.15 K, ±0.6 kcal/mol):

| substituent | molecule | product | bond dissociation enthalpy (kcal/mol) |
| --- | --- | --- | --- |
| tert-butyl | CC(C)(C)c1ncccc1S(C)(=O)=O | CC(C)(C)c1ncc[c]c1S(C)(=O)=O + [H] | 111.8 |
| methyl | Cc1ncccc1S(C)(=O)=O | Cc1ncc[c]c1S(C)(=O)=O + [H] | 113.4 |
| isopropyl | CC(C)c1ncccc1S(C)(=O)=O | CC(C)c1ncc[c]c1S(C)(=O)=O + [H] | 113.6 |
| ethyl | CCc1ncccc1S(C)(=O)=O | CCc1ncc[c]c1S(C)(=O)=O + [H] | 113.7 |
| H | CS(=O)(=O)c1cccnc1 | CS(=O)(=O)c1[c]ccnc1 + [H] | 113.8 |
| hydroxy | CS(=O)(=O)c1cccnc1O | CS(=O)(=O)c1[c]ccnc1O + [H] | 113.9 |
| benzyl | CS(=O)(=O)c1cccnc1Cc1ccccc1 | CS(=O)(=O)c1[c]ccnc1Cc1ccccc1 + [H] | 113.9 |
| acetoxy | CC(=O)Oc1ncccc1S(C)(=O)=O | CC(=O)Oc1ncc[c]c1S(C)(=O)=O + [H] | 114.0 |
| mercapto | CS(=O)(=O)c1cccnc1S | CS(=O)(=O)c1[c]ccnc1S + [H] | 114.3 |
| dimethylamino | CN(C)c1ncccc1S(C)(=O)=O | CN(C)c1ncc[c]c1S(C)(=O)=O + [H] | 114.3 |
| aminomethyl | CS(=O)(=O)c1cccnc1CN | CS(=O)(=O)c1[c]ccnc1CN + [H] | 114.3 |
| methylsulfonyl | CS(=O)(=O)c1cccnc1S(C)(=O)=O | CS(=O)(=O)c1[c]ccnc1S(C)(=O)=O + [H] | 114.3 |
| cyclopropyl | CS(=O)(=O)c1cccnc1C1CC1 | CS(=O)(=O)c1[c]ccnc1C1CC1 + [H] | 114.4 |
| phenyl | CS(=O)(=O)c1cccnc1-c1ccccc1 | CS(=O)(=O)c1[c]ccnc1-c1ccccc1 + [H] | 114.4 |
| amino | CS(=O)(=O)c1cccnc1N | CS(=O)(=O)c1[c]ccnc1N + [H] | 114.4 |
| acetyl | CC(=O)c1ncccc1S(C)(=O)=O | CC(=O)c1ncc[c]c1S(C)(=O)=O + [H] | 114.5 |
| methylthio | CSc1ncccc1S(C)(=O)=O | CSc1ncc[c]c1S(C)(=O)=O + [H] | 114.5 |
| vinyl | C=Cc1ncccc1S(C)(=O)=O | C=Cc1ncc[c]c1S(C)(=O)=O + [H] | 114.5 |
| acetamido | CC(=O)Nc1ncccc1S(C)(=O)=O | CC(=O)Nc1ncc[c]c1S(C)(=O)=O + [H] | 114.5 |
| hydroxymethyl | CS(=O)(=O)c1cccnc1CO | CS(=O)(=O)c1[c]ccnc1CO + [H] | 114.6 |
| carbamoyl | CS(=O)(=O)c1cccnc1C(N)=O | CS(=O)(=O)c1[c]ccnc1C(N)=O + [H] | 114.6 |
| trifluoromethyl | CS(=O)(=O)c1cccnc1C(F)(F)F | CS(=O)(=O)c1[c]ccnc1C(F)(F)F + [H] | 114.6 |
| methoxycarbonyl | COC(=O)c1ncccc1S(C)(=O)=O | COC(=O)c1ncc[c]c1S(C)(=O)=O + [H] | 114.7 |
| formyl | CS(=O)(=O)c1cccnc1C=O | CS(=O)(=O)c1[c]ccnc1C=O + [H] | 114.7 |
| bromo | CS(=O)(=O)c1cccnc1Br | CS(=O)(=O)c1[c]ccnc1Br + [H] | 114.7 |
| ethynyl | C#Cc1ncccc1S(C)(=O)=O | C#Cc1ncc[c]c1S(C)(=O)=O + [H] | 114.9 |
| chloro | CS(=O)(=O)c1cccnc1Cl | CS(=O)(=O)c1[c]ccnc1Cl + [H] | 115.0 |
| carboxy | CS(=O)(=O)c1cccnc1C(=O)O | CS(=O)(=O)c1[c]ccnc1C(=O)O + [H] | 115.0 |
| methoxy | COc1ncccc1S(C)(=O)=O | COc1ncc[c]c1S(C)(=O)=O + [H] | 115.1 |
| nitro | CS(=O)(=O)c1cccnc1[N+](=O)[O-] | CS(=O)(=O)c1[c]ccnc1[N+](=O)[O-] + [H] | 115.2 |
| cyano | CS(=O)(=O)c1cccnc1C#N | CS(=O)(=O)c1[c]ccnc1C#N + [H] | 115.5 |
| fluoro | CS(=O)(=O)c1cccnc1F | CS(=O)(=O)c1[c]ccnc1F + [H] | 115.6 |

| substituent | molecule | product | bond dissociation enthalpy (kcal/mol) |
| --- | --- | --- | --- |
| 4-cyanophenyl | Cc1ccc(PCc2ccc(C#N)cc2)cc1 | Cc1ccc([PH])cc1 + [CH2]c1ccc(C#N)cc1 | 57.7 |
| dimethylamino | Cc1ccc(PCN(C)C)cc1 | Cc1ccc([PH])cc1 + [CH2]N(C)C | 57.8 |
| formyl | Cc1ccc(PCC=O)cc1 | Cc1ccc([PH])cc1 + [CH2]C=O | 61.5 |
| dimethylphosphino | Cc1ccc(PCP(C)C)cc1 | Cc1ccc([PH])cc1 + [CH2]P(C)C | 64.2 |
| H | CPc1ccc(C)cc1 | [CH3] + Cc1ccc([PH])cc1 | 68.2 |
| 2-oxopropyl | CC(=O)CCPc1ccc(C)cc1 | [CH2]CC(C)=O + Cc1ccc([PH])cc1 | 68.3 |

| substituent | molecule | product | bond dissociation enthalpy (kcal/mol) |
| --- | --- | --- | --- |
| methylsulfonyl | CS(=O)(=O)CCc1cccc(S(C)(=O)=O)c1 | CS(=O)(=O)CCc1c[c]cc(S(C)(=O)=O)c1 + [H] | 112.8 |
| aminomethyl | CS(=O)(=O)c1cccc(CCCN)c1 | CS(=O)(=O)c1c[c]cc(CCCN)c1 + [H] | 112.9 |
| hydroxymethyl | CS(=O)(=O)c1cccc(CCCO)c1 | CS(=O)(=O)c1c[c]cc(CCCO)c1 + [H] | 112.9 |
| cyclopropyl | CS(=O)(=O)c1cccc(CCC2CC2)c1 | CS(=O)(=O)c1c[c]cc(CCC2CC2)c1 + [H] | 112.9 |
| isopropyl | CC(C)CCc1cccc(S(C)(=O)=O)c1 | CC(C)CCc1c[c]cc(S(C)(=O)=O)c1 + [H] | 112.9 |
| methoxy | COCCc1cccc(S(C)(=O)=O)c1 | COCCc1c[c]cc(S(C)(=O)=O)c1 + [H] | 112.9 |
| phenyl | CS(=O)(=O)c1cccc(CCc2ccccc2)c1 | CS(=O)(=O)c1c[c]cc(CCc2ccccc2)c1 + [H] | 112.9 |
| tert-butyl | CC(C)(C)CCc1cccc(S(C)(=O)=O)c1 | CC(C)(C)CCc1c[c]cc(S(C)(=O)=O)c1 + [H] | 113.0 |
| ethyl | CCCCc1cccc(S(C)(=O)=O)c1 | CCCCc1c[c]cc(S(C)(=O)=O)c1 + [H] | 113.0 |
| dimethylamino | CN(C)CCc1cccc(S(C)(=O)=O)c1 | CN(C)CCc1c[c]cc(S(C)(=O)=O)c1 + [H] | 113.0 |
| methyl | CCCc1cccc(S(C)(=O)=O)c1 | CCCc1c[c]cc(S(C)(=O)=O)c1 + [H] | 113.0 |
| vinyl | C=CCCc1cccc(S(C)(=O)=O)c1 | C=CCCc1c[c]cc(S(C)(=O)=O)c1 + [H] | 113.0 |
| amino | CS(=O)(=O)c1cccc(CCN)c1 | CS(=O)(=O)c1c[c]cc(CCN)c1 + [H] | 113.0 |
| acetamido | CC(=O)NCCc1cccc(S(C)(=O)=O)c1 | CC(=O)NCCc1c[c]cc(S(C)(=O)=O)c1 + [H] | 113.0 |
| H | CCc1cccc(S(C)(=O)=O)c1 | CCc1c[c]cc(S(C)(=O)=O)c1 + [H] | 113.0 |
| acetyl | CC(=O)CCc1cccc(S(C)(=O)=O)c1 | CC(=O)CCc1c[c]cc(S(C)(=O)=O)c1 + [H] | 113.0 |
| carbamoyl | CS(=O)(=O)c1cccc(CCC(N)=O)c1 | CS(=O)(=O)c1c[c]cc(CCC(N)=O)c1 + [H] | 113.0 |
| formyl | CS(=O)(=O)c1cccc(CCC=O)c1 | CS(=O)(=O)c1c[c]cc(CCC=O)c1 + [H] | 113.0 |
| methoxycarbonyl | COC(=O)CCc1cccc(S(C)(=O)=O)c1 | COC(=O)CCc1c[c]cc(S(C)(=O)=O)c1 + [H] | 113.1 |
| carboxy | CS(=O)(=O)c1cccc(CCC(=O)O)c1 | CS(=O)(=O)c1c[c]cc(CCC(=O)O)c1 + [H] | 113.1 |
| methylthio | CSCCc1cccc(S(C)(=O)=O)c1 | CSCCc1c[c]cc(S(C)(=O)=O)c1 + [H] | 113.1 |
| ethynyl | C#CCCc1cccc(S(C)(=O)=O)c1 | C#CCCc1c[c]cc(S(C)(=O)=O)c1 + [H] | 113.1 |
| mercapto | CS(=O)(=O)c1cccc(CCS)c1 | CS(=O)(=O)c1c[c]cc(CCS)c1 + [H] | 113.1 |
| fluoro | CS(=O)(=O)c1cccc(CCF)c1 | CS(=O)(=O)c1c[c]cc(CCF)c1 + [H] | 113.1 |
| acetoxy | CC(=O)OCCc1cccc(S(C)(=O)=O)c1 | CC(=O)OCCc1c[c]cc(S(C)(=O)=O)c1 + [H] | 113.1 |
| hydroxy | CS(=O)(=O)c1cccc(CCO)c1 | CS(=O)(=O)c1c[c]cc(CCO)c1 + [H] | 113.1 |
| chloro | CS(=O)(=O)c1cccc(CCCl)c1 | CS(=O)(=O)c1c[c]cc(CCCl)c1 + [H] | 113.2 |
| bromo | CS(=O)(=O)c1cccc(CCBr)c1 | CS(=O)(=O)c1c[c]cc(CCBr)c1 + [H] | 113.2 |
| cyano | CS(=O)(=O)c1cccc(CCC#N)c1 | CS(=O)(=O)c1c[c]cc(CCC#N)c1 + [H] | 113.2 |
| trifluoromethyl | CS(=O)(=O)c1cccc(CCC(F)(F)F)c1 | CS(=O)(=O)c1c[c]cc(CCC(F)(F)F)c1 + [H] | 113.2 |
| nitro | CS(=O)(=O)c1cccc(CC[N+](=O)[O-])c1 | CS(=O)(=O)c1c[c]cc(CC[N+](=O)[O-])c1 + [H] | 113.3 |